**Computed bond dissociation enthalpies (gas phase, 298.15 K, some bonds left out, from a machine-learned potential, ±2 kJ/mol)**

CC(C)C1CCN(S)C1:

| bond | radicals formed | bond dissociation enthalpy (kJ/mol) |
| --- | --- | --- |
| N-S | CC(C)C1CC[N]C1 + sulfanyl radical ([SH]) | 250 |
| S-H | CC(C)C1CCN([S])C1 + hydrogen atom ([H]) | 286 |
| C-C | isopropyl radical (C[CH]C) + SN1C[CH]CC1 | 359 |
| C-C | methyl radical ([CH3]) + C[CH]C1CCN(S)C1 | 371 |
| C-H | CC(C)C1C[CH]N(S)C1 + hydrogen atom ([H]) | 383 |
| C-H | CC(C)C1[CH]N(S)CC1 + hydrogen atom ([H]) | 384 |
| C-H | CC(C)[C]1CCN(S)C1 + hydrogen atom ([H]) | 404 |
| C-H | C[C](C)C1CCN(S)C1 + hydrogen atom ([H]) | 409 |
| C-H | CC(C)C1[CH]CN(S)C1 + hydrogen atom ([H]) | 410 |
| C-H | [CH2]C(C)C1CCN(S)C1 + hydrogen atom ([H]) | 427 |

CC(=O)N=CCC(=O)O:

| bond | radicals formed | bond dissociation enthalpy (kJ/mol) |
| --- | --- | --- |
| C-C | methyl radical ([CH3]) + O=[C]N=CCC(=O)O | 307 |
| C-N | acetyl radical (C[C]=O) + [N]=CCC(=O)O | 321 |
| C-C | [CH2]C=NC(C)=O + O=[C]O | 335 |
| C-C | [CH]=NC(C)=O + [CH2]C(=O)O | 363 |
| C-H | CC(=O)N=C[CH]C(=O)O + hydrogen atom ([H]) | 364 |
| C-H | [CH2]C(=O)N=CCC(=O)O + hydrogen atom ([H]) | 407 |
| C-H | CC(=O)N=[C]CC(=O)O + hydrogen atom ([H]) | 415 |
| C-O | CC(=O)N=CC[C]=O + hydroxyl radical ([OH]) | 459 |
| O-H | CC(=O)N=CCC([O])=O + hydrogen atom ([H]) | 464 |

CC(C=O)CCBr:

| bond | radicals formed | bond dissociation enthalpy (kJ/mol) |
| --- | --- | --- |
| C-Br | [CH2]CC(C)C=O + bromine atom ([Br]) | 302 |
| C-C | C[CH]C=O + [CH2]CBr | 323 |
| C-C | methyl radical ([CH3]) + O=C[CH]CCBr | 339 |
| C-C | C[CH]CCBr + formyl radical ([CH]=O) | 347 |
| C-H | C[C](C=O)CCBr + hydrogen atom ([H]) | 363 |
| C-H | CC([C]=O)CCBr + hydrogen atom ([H]) | 375 |
| C-C | [CH2]C(C)C=O + [CH2]Br | 379 |
| C-H | CC([CH]CBr)C=O + hydrogen atom ([H]) | 408 |
| C-H | CC(C=O)C[CH]Br + hydrogen atom ([H]) | 415 |
| C-H | [CH2]C(C=O)CCBr + hydrogen atom ([H]) | 426 |

C=CC(CF)CCCO:

| bond | radicals formed | bond dissociation enthalpy (kJ/mol) |
| --- | --- | --- |
| C-C | C=C[CH]CF + [CH2]CCO | 313 |
| C-C | C=C[CH]CCCO + [CH2]F | 317 |
| C-H | C=C[C](CF)CCCO + hydrogen atom ([H]) | 356 |
| C-C | [CH2]CC(C=C)CF + [CH2]O | 360 |
| C-C | [CH2]C(C=C)CF + [CH2]CO | 375 |
| C-O | [CH2]CCC(C=C)CF + hydroxyl radical ([OH]) | 394 |
| C-H | C=CC(CF)CC[CH]O + hydrogen atom ([H]) | 398 |
| C-H | C=CC(CF)C[CH]CO + hydrogen atom ([H]) | 416 |
| C-H | C=CC([CH]CCO)CF + hydrogen atom ([H]) | 416 |
| C-C | vinyl radical ([CH]=C) + OCCC[CH]CF | 417 |
| C-H | C=CC([CH]F)CCCO + hydrogen atom ([H]) | 417 |
| O-H | C=CC(CF)CCC[O] + hydrogen atom ([H]) | 438 |
| C-H | C=[C]C(CF)CCCO + hydrogen atom ([H]) | 452 |
| C-H | [CH]=CC(CF)CCCO + hydrogen atom ([H]) | 466 |
| C-F | [CH2]C(C=C)CCCO + fluorine atom ([F]) | 473 |

CC(C)(Cl)CC(=O)O:

| bond | radicals formed | bond dissociation enthalpy (kJ/mol) |
| --- | --- | --- |
| C-C | C[C](C)Cl + [CH2]C(=O)O | 345 |
| C-Cl | C[C](C)CC(=O)O + chlorine atom ([Cl]) | 351 |
| C-C | methyl radical ([CH3]) + C[C](Cl)CC(=O)O | 370 |
| C-C | [CH2]C(C)(C)Cl + O=[C]O | 382 |
| C-H | CC(C)(Cl)[CH]C(=O)O + hydrogen atom ([H]) | 403 |
| C-H | [CH2]C(C)(Cl)CC(=O)O + hydrogen atom ([H]) | 427 |
| C-O | CC(C)(Cl)C[C]=O + hydroxyl radical ([OH]) | 456 |
| O-H | CC(C)(Cl)CC([O])=O + hydrogen atom ([H]) | 461 |

NCc1ccoc1N:

| bond | radicals formed | bond dissociation enthalpy (kJ/mol) |
| --- | --- | --- |
| C-N | amino radical ([NH2]) + [CH2]c1ccoc1N | 312 |
| N-H | [NH]c1occc1CN + hydrogen atom ([H]) | 328 |
| C-H | N[CH]c1ccoc1N + hydrogen atom ([H]) | 347 |
| N-H | [NH]Cc1ccoc1N + hydrogen atom ([H]) | 419 |
| C-C | [CH2]N + Nc1[c]cco1 | 440 |
| C-N | NCc1[c]occ1 + amino radical ([NH2]) | 473 |
| C-H | NCc1[c]coc1N + hydrogen atom ([H]) | 499 |
| C-H | NCc1c[c]oc1N + hydrogen atom ([H]) | 504 |

CN(C)C=CCOO:

| bond | radicals formed | bond dissociation enthalpy (kJ/mol) |
| --- | --- | --- |
| O-O | CN(C)C=CC[O] + hydroxyl radical ([OH]) | 191 |
| C-O | [CH2]C=CN(C)C + [O]O | 232 |
| C-N | methyl radical ([CH3]) + C[N]C=CCOO | 293 |
| O-H | CN(C)C=CCO[O] + hydrogen atom ([H]) | 358 |
| C-H | [CH2]N(C)C=CCOO + hydrogen atom ([H]) | 383 |
| C-N | C[N]C + [CH]=CCOO | 409 |
| C-H | CN(C)[C]=CCOO + hydrogen atom ([H]) | 444 |
| C-H | CN(C)C=[C]COO + hydrogen atom ([H]) | 464 |

CN(C)CC=NCCO:

| bond | radicals formed | bond dissociation enthalpy (kJ/mol) |
| --- | --- | --- |
| C-N | C[N]C + [CH2]C=NCCO | 285 |
| C-N | CN(C)CC=[N] + [CH2]CO | 322 |
| C-C | [CH2]N=CCN(C)C + [CH2]O | 322 |
| C-N | methyl radical ([CH3]) + C[N]CC=NCCO | 330 |
| C-H | CN(C)[CH]C=NCCO + hydrogen atom ([H]) | 332 |
| C-C | [CH2]N(C)C + [CH]=NCCO | 344 |
| C-H | CN(C)CC=N[CH]CO + hydrogen atom ([H]) | 362 |
| C-H | [CH2]N(C)CC=NCCO + hydrogen atom ([H]) | 390 |
| C-H | CN(C)CC=NC[CH]O + hydrogen atom ([H]) | 397 |
| C-O | [CH2]CN=CCN(C)C + hydroxyl radical ([OH]) | 403 |
| C-H | CN(C)C[C]=NCCO + hydrogen atom ([H]) | 410 |
| O-H | CN(C)CC=NCC[O] + hydrogen atom ([H]) | 444 |